Computed reaction enthalpies from bond strengths (isolated molecules, 298.15 K, bond dissociation enthalpies in kcal/mol, ±0.5 kcal/mol)

C[N+](C)([O-])CCC(F)(F)F + OO → C[N+](C)([O-])CCO + OC(F)(F)F; broken C-C in C[N+](C)([O-])CCC(F)(F)F 100.4, O-O in OO 50.1; formed C-O in C[N+](C)([O-])CCO 99.5, C-O in OC(F)(F)F 114.6; ΔH 150.5 - 214.1 = -63.6 kcal/mol